## Geometry and vibrations, computed (gas phase, Å, at the energy minimum)

### C1CN[C@H]2C[C@H]3CC[C@@H]3[C@H]2C1, C10H17N

28
C10H17N
H -0.208 1.559 1.129
C 0.215 1.151 -2.270
H 1.398 2.164 -0.759
C 2.033 -0.507 1.644
H -2.230 0.752 0.187
H -1.352 0.138 -3.377
C 0.373 1.819 -0.911
H 3.013 -0.681 1.209
H -0.210 -0.211 2.504
H 0.423 1.868 -3.067
H 0.978 -0.913 -0.161
H 2.105 0.238 2.436
C 0.843 -0.230 0.688
H -2.232 -1.161 1.600
C -1.198 0.600 -2.402
H 0.929 0.330 -2.383
C -1.353 -1.134 0.959
N -1.513 -0.387 -1.377
H -0.260 2.712 -0.901
H -1.356 -2.045 0.358
H -0.906 -1.189 -1.503
C -0.040 -0.930 1.695
C -1.370 0.107 -0.008
C 1.205 -1.746 2.126
C -0.038 0.924 0.254
H 1.289 -2.046 3.168
H -1.919 1.418 -2.314
H 1.382 -2.604 1.477

Harmonic vibrations (cm^-1): 86, 149, 213, 240, 275, 342, 373, 405, 443, 482, 530, 578, 628, 666, 736, 781, 818, 854, 866, 884, 892, 915, 928, 953, 961, 1001, 1032, 1057, 1068, 1077, 1084, 1108, 1142, 1151, 1173, 1204, 1213, 1215, 1223, 1242, 1251, 1258, 1272, 1291, 1294, 1318, 1336, 1349, 1362, 1373, 1389, 1398, 1416, 1432, 1485, 1487, 1488, 1497, 1502, 1504, 1515, 2985, 3003, 3012, 3018, 3022, 3025, 3040, 3053, 3062, 3063, 3065, 3072, 3084, 3110, 3124, 3134, 3507
Zero-point energy: 679 kJ/mol
Entropy at 298.15 K (vibrations below 60 cm^-1 counted as 60): 386.1 J/(mol K)
Rotational constants (GHz): 2.101, 0.876, 0.717

### C1CN[C@H]2C[C@H]3CCC[C@H]3N[C@@H]2OC1, C11H20N2O

34
C11H20N2O
H -0.478 -0.277 4.001
H 2.096 0.435 -1.171
H 0.906 -1.533 -1.757
C 0.937 1.204 -2.847
H -0.742 -3.872 1.762
H -1.082 1.970 -2.708
N -0.869 1.193 -0.035
H -0.648 -0.699 -1.803
H 1.903 1.602 -3.162
H -0.487 3.580 -0.924
H -0.869 -2.543 3.734
N -0.478 -2.365 0.371
C -0.062 2.353 -2.707
H 0.027 3.091 -3.503
O -0.494 0.383 2.113
H -0.054 -3.008 -0.285
H 0.635 0.461 -3.586
C 0.317 -0.738 -1.294
C 1.048 0.596 -1.433
H 0.875 -0.858 3.034
H 1.111 1.837 0.385
C -0.206 -0.670 3.023
C 0.446 1.657 -0.467
C 0.272 2.908 -1.326
H 1.216 3.457 -1.366
H -1.982 -1.832 2.579
H 0.775 -2.989 1.974
C 0.097 -1.041 0.176
C -0.848 0.012 0.776
H -1.361 1.924 0.461
C -0.924 -1.996 2.791
H 1.071 -0.948 0.686
H -1.854 -0.412 0.787
C -0.292 -2.880 1.722

Harmonic vibrations (cm^-1): 56, 80, 130, 148, 202, 226, 264, 332, 347, 359, 392, 407, 416, 462, 529, 535, 556, 586, 666, 721, 766, 792, 810, 826, 835, 878, 914, 915, 926, 936, 975, 986, 1000, 1014, 1036, 1043, 1061, 1074, 1100, 1114, 1125, 1134, 1183, 1186, 1190, 1200, 1208, 1234, 1246, 1258, 1272, 1296, 1306, 1319, 1322, 1326, 1347, 1351, 1357, 1363, 1377, 1380, 1383, 1396, 1414, 1420, 1425, 1474, 1481, 1490, 1492, 1496, 1505, 1506, 1513, 1523, 2926, 2930, 2988, 3002, 3029, 3036, 3038, 3041, 3044, 3051, 3059, 3076, 3085, 3085, 3090, 3091, 3094, 3114, 3521, 3537
Zero-point energy: 818 kJ/mol
Entropy at 298.15 K (vibrations below 60 cm^-1 counted as 60): 444.2 J/(mol K)
Rotational constants (GHz): 1.597, 0.458, 0.387

### C1CN[C@H]2N[C@H]3CNCC[C@H]3C[C@H]2NC1, C11H22N4

37
C11H22N4
C 3.097 1.178 1.384
C -1.428 -1.181 -2.267
H 2.917 2.227 1.621
C -1.692 -1.560 0.390
C -1.189 0.075 -1.421
H -0.558 -1.847 -2.154
H -0.640 -1.847 0.339
C 0.575 1.472 -0.522
H -2.915 0.080 -0.156
H 1.922 0.750 3.132
H -0.050 2.304 -0.864
H -3.528 -2.592 -0.121
H -1.630 0.667 1.980
C -2.529 -2.453 -0.537
N 0.249 0.333 -1.379
H 0.303 -0.569 1.983
C -1.844 -0.101 -0.034
N 1.947 1.909 -0.668
C 2.997 1.041 -0.131
C 2.133 0.281 2.161
H -2.010 -1.705 1.424
N 0.913 -0.002 1.410
H -2.058 -3.442 -0.608
H -1.801 1.895 0.742
H 2.107 2.033 -1.660
H 2.608 -0.680 2.364
H 3.930 1.387 -0.574
H -1.492 -0.917 -3.321
H 0.706 -0.479 -0.972
H 0.411 2.054 1.551
H 2.878 -0.014 -0.408
H 4.113 0.949 1.709
H -1.654 0.936 -1.910
H -2.977 -2.484 -2.534
C 0.187 1.175 0.934
N -2.670 -1.811 -1.847
C -1.323 0.938 0.965

Harmonic vibrations (cm^-1): 75, 89, 110, 163, 195, 200, 246, 267, 285, 332, 336, 370, 384, 413, 448, 491, 532, 553, 571, 577, 671, 698, 760, 777, 796, 804, 838, 851, 886, 902, 906, 913, 947, 955, 976, 1004, 1018, 1034, 1062, 1069, 1077, 1093, 1106, 1128, 1132, 1163, 1169, 1180, 1190, 1205, 1211, 1239, 1247, 1260, 1271, 1283, 1296, 1300, 1320, 1334, 1338, 1343, 1349, 1362, 1378, 1380, 1392, 1394, 1402, 1417, 1424, 1431, 1476, 1483, 1487, 1490, 1504, 1505, 1506, 1514, 1520, 1526, 1531, 2931, 2964, 2972, 2981, 2986, 3015, 3022, 3026, 3038, 3043, 3047, 3055, 3057, 3062, 3082, 3084, 3096, 3102, 3467, 3527, 3533, 3556
Zero-point energy: 900 kJ/mol
Entropy at 298.15 K (vibrations below 60 cm^-1 counted as 60): 459.8 J/(mol K)
Rotational constants (GHz): 1.252, 0.408, 0.368

### C1CN[C@H]2N[C@H]3CNCC[C@H]3C[C@@H]2NC1, C11H22N4

37
C11H22N4
C 1.100 -1.402 0.876
N -2.013 -0.653 -0.915
H 4.282 -0.869 0.280
H 0.673 -1.668 1.858
C 2.152 -2.444 0.506
H -0.198 1.286 -0.729
C -2.435 2.490 -0.258
H 1.676 -3.415 0.352
H -3.655 0.130 0.214
C -3.041 1.546 -1.307
H -3.994 1.963 -1.638
H -1.477 -0.722 1.137
C 3.559 -0.803 -0.539
N 0.076 -1.364 -0.160
H 2.307 -2.087 -1.472
C -1.036 -0.477 0.143
H -2.250 -1.636 -0.961
H 1.905 0.430 -1.118
H -2.071 1.481 1.482
H 0.215 0.842 2.253
H 3.080 1.260 -0.101
C -0.529 0.966 0.261
C 2.558 0.312 -0.252
H -3.236 2.969 0.307
N -1.544 1.901 0.729
H -3.980 -0.372 -1.442
H -2.395 1.485 -2.184
H 2.841 -2.555 1.347
H -0.280 -2.301 -0.317
H -1.899 3.292 -0.770
C 0.632 1.015 1.255
H 2.402 -0.029 1.850
H 1.036 2.028 1.257
C 1.726 -0.012 0.988
N 2.935 -2.117 -0.677
C -3.245 0.123 -0.808
H 4.123 -0.592 -1.448

Harmonic vibrations (cm^-1): 64, 72, 104, 144, 196, 203, 240, 283, 317, 327, 348, 359, 388, 390, 436, 483, 507, 517, 540, 602, 657, 695, 704, 770, 772, 800, 814, 831, 856, 877, 897, 912, 946, 979, 988, 998, 1027, 1030, 1043, 1056, 1065, 1102, 1119, 1129, 1149, 1159, 1170, 1174, 1196, 1199, 1215, 1245, 1251, 1266, 1277, 1293, 1298, 1317, 1333, 1338, 1346, 1354, 1358, 1370, 1374, 1386, 1392, 1392, 1395, 1406, 1413, 1430, 1466, 1482, 1484, 1486, 1487, 1497, 1499, 1502, 1510, 1514, 1544, 2790, 2914, 2943, 3005, 3017, 3018, 3024, 3029, 3031, 3041, 3061, 3069, 3072, 3080, 3082, 3084, 3091, 3096, 3486, 3507, 3512, 3532
Zero-point energy: 897 kJ/mol
Entropy at 298.15 K (vibrations below 60 cm^-1 counted as 60): 465.6 J/(mol K)
Rotational constants (GHz): 1.302, 0.377, 0.336

### C1CN[C@H]2N[C@H]3CNCC[C@@H]3C[C@H]2NC1, C11H22N4

37
C11H22N4
H -1.926 1.189 0.569
N 1.711 0.350 0.347
C -0.418 -0.081 1.416
H 1.111 3.923 -1.521
C -1.512 -2.290 1.836
H 1.427 -1.094 1.820
N -1.145 -0.961 2.324
C -0.328 -3.246 1.887
H -1.976 -0.480 2.640
H -0.136 0.790 2.012
C -0.061 2.736 -2.684
H 0.219 -3.030 2.805
H -0.053 -1.681 -0.582
H 0.125 1.991 -3.463
H 2.329 -0.100 -0.318
H 1.603 -3.488 0.959
H -1.866 -0.390 -0.179
H 2.120 1.257 -2.125
H -1.275 2.929 -0.918
C 1.865 2.042 -1.403
H -2.291 -2.657 2.503
C 0.986 1.432 -0.317
H -0.688 -4.274 1.963
H -0.506 3.604 -3.171
H 0.781 2.222 0.419
N 1.233 3.129 -2.137
C 0.897 -0.707 0.947
H -1.942 1.824 -2.113
H 2.798 2.399 -0.968
C -1.011 2.151 -1.643
C -0.354 0.992 -0.903
H -1.944 -2.281 0.824
N 0.729 -1.839 0.038
H 0.262 -3.832 -0.108
C -1.240 0.416 0.212
C 0.607 -3.150 0.670
H -0.130 0.207 -1.637

Harmonic vibrations (cm^-1): 59, 98, 111, 154, 200, 207, 249, 265, 311, 333, 344, 359, 376, 419, 433, 466, 478, 536, 554, 598, 624, 670, 704, 736, 776, 786, 805, 811, 855, 872, 899, 917, 948, 953, 971, 1000, 1014, 1043, 1053, 1067, 1089, 1100, 1120, 1136, 1146, 1160, 1167, 1186, 1189, 1198, 1204, 1232, 1251, 1263, 1271, 1285, 1304, 1318, 1325, 1333, 1338, 1356, 1367, 1372, 1376, 1389, 1391, 1396, 1400, 1404, 1414, 1426, 1480, 1485, 1487, 1489, 1492, 1498, 1500, 1502, 1506, 1509, 1527, 2950, 2961, 2991, 3007, 3009, 3022, 3024, 3032, 3037, 3043, 3046, 3059, 3069, 3075, 3082, 3088, 3090, 3097, 3513, 3516, 3532, 3538
Zero-point energy: 898 kJ/mol
Entropy at 298.15 K (vibrations below 60 cm^-1 counted as 60): 463.1 J/(mol K)
Rotational constants (GHz): 1.397, 0.364, 0.332

### C1CN[C@H]2N[C@@H]3CNCC[C@H]3C[C@H]2NC1, C11H22N4

37
C11H22N4
C 2.332 0.975 -1.956
N -1.703 0.281 -0.221
C 0.312 -0.822 2.757
N -0.190 -0.340 -2.025
C 0.970 0.530 0.700
H 2.529 0.132 -1.291
N -1.951 -1.891 2.829
H -0.761 -1.537 0.380
C -0.152 0.083 1.625
H 1.740 1.071 1.258
H 0.105 -0.581 -4.075
H -0.026 2.306 0.058
H 3.288 1.470 -2.125
C -0.711 0.740 -1.169
H 0.810 -1.703 2.338
H 2.038 1.158 -4.084
H -0.570 -1.960 4.382
H -1.628 -2.783 2.477
H -0.211 1.078 -3.587
H -3.129 -1.593 1.139
H -0.957 -0.975 -2.207
H 1.434 -0.361 0.274
C -0.880 -1.265 3.602
H 1.968 2.652 -0.868
N 1.425 1.951 -1.350
H -0.629 0.971 2.060
H 2.370 -0.474 -3.520
C 0.426 1.429 -0.413
H -1.194 1.501 -1.796
C 1.820 0.440 -3.291
C 0.319 0.160 -3.305
H 1.046 -0.303 3.379
H -2.843 -0.154 2.113
C -2.370 -1.055 1.712
H -1.309 -0.391 4.102
H -2.499 -0.111 -0.708
C -1.219 -0.630 0.807

Harmonic vibrations (cm^-1): 70, 78, 98, 162, 205, 213, 266, 303, 314, 328, 342, 369, 392, 407, 428, 468, 508, 524, 573, 600, 645, 669, 740, 740, 766, 792, 806, 832, 858, 879, 904, 918, 936, 962, 975, 1001, 1010, 1051, 1058, 1064, 1096, 1106, 1123, 1129, 1141, 1157, 1171, 1178, 1190, 1193, 1212, 1235, 1261, 1267, 1279, 1287, 1314, 1323, 1324, 1337, 1348, 1350, 1367, 1373, 1377, 1386, 1392, 1402, 1406, 1411, 1415, 1435, 1467, 1480, 1485, 1488, 1489, 1491, 1498, 1500, 1503, 1507, 1528, 2930, 2974, 2984, 2993, 3011, 3021, 3024, 3026, 3030, 3037, 3043, 3063, 3068, 3073, 3078, 3084, 3089, 3092, 3508, 3511, 3520, 3554
Zero-point energy: 900 kJ/mol
Entropy at 298.15 K (vibrations below 60 cm^-1 counted as 60): 461.7 J/(mol K)
Rotational constants (GHz): 1.367, 0.366, 0.326